## Conformers, calculated (gas phase, atoms numbered as in the SMILES, hydrogens last, machine-learned potential, ±0.004 eV)

### C[C@H]1[C@H]([C@H](O)C#N)NC[C@@H]2CN[C@@H](O)[C@H]21

| conformer | shape | energy above the lowest (eV) |
| --- | --- | --- |
| 1 | C2-C3-C4-O5 -180°; C3-C4-O5-H22 -179°; N12-C13-O14-H31 -27°; C1 on C2 axial; C4 on C3 axial; C11 on C10 equatorial; C13 on C15 equatorial | 0.000 |
| 2 | C2-C3-C4-O5 -67°; C3-C4-O5-H22 -35°; N12-C13-O14-H31 -36°; hydrogen bond O5-H···N8 2.18 Å | 0.089 |
| 3 | C2-C3-C4-O5 -61°; C3-C4-O5-H22 -180°; N12-C13-O14-H31 -25°; C1 on C2 axial; C4 on C3 axial; C11 on C10 equatorial; C13 on C15 equatorial | 0.103 |
| 4 | C2-C3-C4-O5 61°; C3-C4-O5-H22 179°; N12-C13-O14-H31 -27°; C1 on C2 axial; C4 on C3 axial; C11 on C10 equatorial; C13 on C15 equatorial | 0.127 |
| 5 | C2-C3-C4-O5 -60°; C3-C4-O5-H22 -70°; N12-C13-O14-H31 -28°; C1 on C2 axial; C4 on C3 axial; C11 on C10 equatorial; C13 on C15 equatorial | 0.131 |

### C[C@H]1[C@H]([C@H](O)c2cnon2)[C@@]1(C=O)S(N)(=O)=O

| conformer | shape | energy above the lowest (eV) |
| --- | --- | --- |
| 1 | C2-C3-C4-O5 -12°; C3-C4-O5-H24 -60°; C3-C4-C6-C7 165°; C3-C11-C12-O13 -18°; C3-C11-S14-N15 -98°; hydrogen bond O5-H···O13 1.80 Å | 0.000 |
| 2 | C2-C3-C4-O5 -11°; C3-C4-O5-H24 -60°; C3-C4-C6-C7 169°; C3-C11-C12-O13 -19°; C3-C11-S14-N15 -91°; hydrogen bond O5-H···O13 1.82 Å; hydrogen bond N15-H···N10 2.27 Å | 0.011 |
| 3 | C2-C3-C4-O5 -7°; C3-C4-O5-H24 -62°; C3-C4-C6-C7 169°; C3-C11-C12-O13 -30°; C3-C11-S14-N15 136°; hydrogen bond O5-H···O13 1.84 Å | 0.156 |
| 4 | C2-C3-C4-O5 -146°; C3-C4-O5-H24 -154°; C3-C4-C6-C7 -47°; C3-C11-C12-O13 -47°; C3-C11-S14-N15 -92° | 0.204 |

### C[C@H]1[C@H]([C@@H](O)c2cnon2)[C@]1(C=O)S(N)(=O)=O

| conformer | shape | energy above the lowest (eV) |
| --- | --- | --- |
| 1 | C2-C3-C4-O5 84°; C3-C4-O5-H24 -65°; C3-C4-C6-C7 -109°; C3-C11-C12-O13 13°; C3-C11-S14-N15 92°; hydrogen bond N15-H···N10 2.11 Å | 0.000 |
| 2 | C2-C3-C4-O5 82°; C3-C4-O5-H24 -162°; C3-C4-C6-C7 -86°; C3-C11-C12-O13 12°; C3-C11-S14-N15 89°; hydrogen bond N15-H···N10 2.16 Å | 0.027 |
| 3 | C2-C3-C4-O5 1°; C3-C4-O5-H24 -71°; C3-C4-C6-C7 -100°; C3-C11-C12-O13 16°; C3-C11-S14-N15 88°; hydrogen bond O5-H···O17 1.87 Å | 0.129 |
| 4 | C2-C3-C4-O5 -148°; C3-C4-O5-H24 60°; C3-C4-C6-C7 -125°; C3-C11-C12-O13 14°; C3-C11-S14-N15 -73°; hydrogen bond O5-H···O16 1.97 Å | 0.169 |
| 5 | C2-C3-C4-O5 93°; C3-C4-O5-H24 -179°; C3-C4-C6-C7 -27°; C3-C11-C12-O13 15°; C3-C11-S14-N15 -155° | 0.196 |

### C[C@H]1[C@@H]([C@H](O)c2cnon2)[C@]1(C=O)S(N)(=O)=O

| conformer | shape | energy above the lowest (eV) |
| --- | --- | --- |
| 1 | C2-C3-C4-O5 -84°; C3-C4-O5-H24 -55°; C3-C4-C6-C7 176°; C3-C11-C12-O13 17°; C3-C11-S14-N15 83°; hydrogen bond N15-H···N10 2.30 Å | 0.000 |
| 2 | C2-C3-C4-O5 -84°; C3-C4-O5-H24 -56°; C3-C4-C6-C7 178°; C3-C11-C12-O13 18°; C3-C11-S14-N15 91° | 0.006 |
| 3 | C2-C3-C4-O5 -84°; C3-C4-O5-H24 68°; C3-C4-C6-C7 166°; C3-C11-C12-O13 23°; C3-C11-S14-N15 91° | 0.016 |
| 4 | C2-C3-C4-O5 -83°; C3-C4-O5-H24 -88°; C3-C4-C6-C7 -86°; C3-C11-C12-O13 17°; C3-C11-S14-N15 -148°; hydrogen bond O5-H···N10 2.26 Å | 0.106 |
| 5 | C2-C3-C4-O5 -88°; C3-C4-O5-H24 68°; C3-C4-C6-C7 128°; C3-C11-C12-O13 40°; C3-C11-S14-N15 -150° | 0.160 |

### C[C@H]1C(/C=N/OC(=O)Nc2ncc([N+](=O)[O-])[nH]2)[C@@H]1C

| conformer | shape | energy above the lowest (eV) |
| --- | --- | --- |
| 1 | C2-C3-C4-N5 67°; C4-N5-O6-C7 -178°; N5-O6-C7-O8 -179°; O6-C7-N9-C10 -180°; C7-N9-C10-N11 -180°; hydrogen bond N17-H···O8 2.09 Å | 0.000 |
| 2 | C2-C3-C4-N5 -145°; C4-N5-O6-C7 177°; N5-O6-C7-O8 -2°; O6-C7-N9-C10 180°; C7-N9-C10-N11 -180°; hydrogen bond N17-H···O8 2.10 Å | 0.094 |
| 3 | C2-C3-C4-N5 -75°; C4-N5-O6-C7 -176°; N5-O6-C7-O8 180°; O6-C7-N9-C10 179°; C7-N9-C10-N11 -179°; hydrogen bond N17-H···O8 2.09 Å | 0.107 |

### C[C@H]1[C@H](/C=C(/C=O)C(F)(F)/C=N\c2nc[nH]n2)CC[C@H]1C(F)(F)F

| conformer | shape | energy above the lowest (eV) |
| --- | --- | --- |
| 1 | C2-C3-C4-C5 137°; C4-C5-C6-O7 13°; C4-C5-C8-F9 51°; C5-C8-C11-N12 -36°; C11-N12-C13-N14 128° | 0.000 |
| 2 | C2-C3-C4-C5 110°; C4-C5-C6-O7 -170°; C4-C5-C8-F9 -7°; C5-C8-C11-N12 -99°; C11-N12-C13-N14 57° | 0.001 |
| 3 | C2-C3-C4-C5 117°; C4-C5-C6-O7 6°; C4-C5-C8-F9 176°; C5-C8-C11-N12 -35°; C11-N12-C13-N14 -40° | 0.020 |
| 4 | C2-C3-C4-C5 122°; C4-C5-C6-O7 -173°; C4-C5-C8-F9 104°; C5-C8-C11-N12 46°; C11-N12-C13-N14 -113° | 0.076 |
| 5 | C2-C3-C4-C5 -180°; C4-C5-C6-O7 -8°; C4-C5-C8-F9 -32°; C5-C8-C11-N12 10°; C11-N12-C13-N14 -113° | 0.094 |